One bond to hydrogen stretched or pressed, calculated positions (Å) and forces (kJ/mol/Å, ±0.9). Atoms in the order of the SMILES, hydrogens last

molecule	bond	relaxed length (Å)	length (Å)	force on H, away from its neighbour (kJ/mol/Å)	energy above the relaxed shape (kJ/mol)
ClCCOc1ccccc1	C7–H16	1.080	0.994	376.4	15.0
C#CC/C=N/CCC	C3–H11	1.093	1.006	349.5	13.9
CC(C)(C)[C@H]1N[C@@H]1c1ccccc1	C11–H28	1.081	1.406	-460.7	101.0
CS/C=N/OC(=O)CC1CCC1	C1–H15	1.086	0.956	626.5	35.8
CC(C)(C)C/C=C\CP(=O)(O)O	C6–H24	1.084	1.192	-261.3	15.5
CO/C=C/C=C/c1ccc(C#N)cc1	C4–H19	1.080	0.995	375.7	14.9
CC(=O)O/C=N\CCC#N	C1–H11	1.083	0.996	374.2	15.0

ClCCOc1ccccc1

atom	x (Å)	y (Å)	z (Å)	Fx (kJ/mol/Å)	Fy (kJ/mol/Å)	Fz (kJ/mol/Å)
Cl1	-2.401	-1.465	-3.695	0.1	0.4	0.2
C2	-2.306	-0.328	-2.329	1.6	-1.0	-0.9
C3	-1.043	-0.600	-1.547	-0.3	-0.7	-0.5
O4	-1.038	0.337	-0.488	0.7	1.8	1.2
C5	0.024	0.303	0.369	-2.7	-1.4	-2.9
C6	1.078	-0.597	0.269	-4.8	6.5	1.8
C7	2.113	-0.540	1.203	-272.5	232.7	26.1
C8	2.101	0.398	2.222	-8.7	5.5	-1.2
C9	1.038	1.296	2.310	2.4	1.3	3.7
C10	0.003	1.252	1.391	1.4	-0.6	0.1
H11	-3.186	-0.475	-1.713	-1.4	0.1	1.1
H12	-2.305	0.679	-2.734	0.0	0.2	-0.2
H13	-0.167	-0.470	-2.187	-0.3	-0.2	0.3
H14	-1.050	-1.622	-1.163	0.1	0.1	-0.6
H15	1.110	-1.337	-0.516	0.6	-0.7	0.1
H16	2.865	-1.186	1.128	284.9	-244.4	-28.0
H17	2.907	0.434	2.941	1.0	-0.3	0.2
H18	1.016	2.033	3.100	-0.9	0.1	-0.5
H19	-0.828	1.940	1.445	-1.1	0.7	-0.2

C#CC/C=N/CCC

atom	x (Å)	y (Å)	z (Å)	Fx (kJ/mol/Å)	Fy (kJ/mol/Å)	Fz (kJ/mol/Å)
C1	4.240	0.734	-0.407	-6.1	3.0	2.0
C2	3.224	1.266	-0.035	7.7	-7.4	-8.5
C3	1.976	1.872	0.425	-60.7	-164.0	-277.8
C4	0.921	0.832	0.689	-4.5	-5.1	-6.4
N5	-0.238	0.939	0.194	0.6	-0.4	1.3
C6	-1.192	-0.112	0.505	1.7	-0.6	-0.2
C7	-1.656	-0.802	-0.768	-0.9	0.8	-1.8
C8	-2.726	-1.845	-0.484	0.3	0.1	1.6
H9	5.137	0.276	-0.742	1.6	-0.6	-0.2
H10	1.591	2.573	-0.312	-1.0	-3.0	-6.2
H11	2.154	2.381	1.274	62.3	176.9	294.9
H12	1.211	-0.010	1.328	-0.3	0.5	0.6
H13	-2.050	0.354	0.993	-0.7	0.6	0.5
H14	-0.770	-0.851	1.200	-0.5	0.1	0.2
H15	-0.795	-1.266	-1.252	0.7	-0.1	-0.1
H16	-2.034	-0.044	-1.456	0.2	-0.7	1.0
H17	-3.602	-1.388	-0.023	-0.1	-0.6	0.2
H18	-2.355	-2.613	0.195	-0.7	0.6	-0.8
H19	-3.051	-2.337	-1.399	0.3	-0.3	-0.4

CC(C)(C)[C@H]1N[C@@H]1c1ccccc1

atom	x (Å)	y (Å)	z (Å)	Fx (kJ/mol/Å)	Fy (kJ/mol/Å)	Fz (kJ/mol/Å)
C1	-0.238	-1.795	-2.314	-2.1	-1.0	-0.4
C2	0.189	-0.341	-2.152	2.6	2.0	1.6
C3	-0.418	0.496	-3.277	-1.1	-0.3	0.9
C4	1.712	-0.238	-2.189	-0.6	-1.7	-1.2
C5	-0.291	0.246	-0.838	0.7	1.3	0.5
N6	-1.674	-0.012	-0.437	0.9	-2.8	0.4
C7	-0.568	-0.539	0.390	0.0	1.8	-2.1
C8	-0.295	0.026	1.735	-1.7	-0.1	-4.4
C9	-0.461	1.384	2.017	2.4	-7.4	2.8
C10	-0.192	1.883	3.286	2.8	24.0	25.8
C11	0.247	1.033	4.294	75.8	141.6	361.3
C12	0.412	-0.320	4.025	10.5	1.6	37.3
C13	0.140	-0.817	2.756	-1.9	5.8	-3.9
H14	-1.311	-1.903	-2.156	1.5	0.1	-0.3
H15	0.286	-2.444	-1.611	-0.4	0.2	-0.1
H16	0.000	-2.139	-3.321	0.2	0.3	0.7
H17	-0.077	0.140	-4.249	0.6	-0.6	-1.1
H18	-1.506	0.435	-3.248	-0.1	0.3	-0.2
H19	-0.130	1.545	-3.181	-0.3	0.0	0.0
H20	2.037	0.801	-2.107	0.4	0.8	0.2
H21	2.159	-0.800	-1.368	0.0	-0.2	0.6
H22	2.099	-0.639	-3.126	-0.4	0.4	0.1
H23	0.085	1.250	-0.655	-0.4	-1.3	-0.6
H24	-2.067	0.802	0.021	-1.5	1.9	0.6
H25	-0.482	-1.616	0.335	0.1	-0.8	0.2
H26	-0.798	2.064	1.244	0.9	0.8	3.1
H27	-0.326	2.938	3.485	-0.1	-1.9	-1.6
H28	0.518	1.540	5.577	-88.5	-166.3	-420.4
H29	0.749	-0.990	4.804	-0.6	0.0	-2.1
H30	0.264	-1.873	2.552	0.3	1.9	2.5

CS/C=N/OC(=O)CC1CCC1

atom	x (Å)	y (Å)	z (Å)	Fx (kJ/mol/Å)	Fy (kJ/mol/Å)	Fz (kJ/mol/Å)
C1	-4.221	2.258	-2.141	-6.8	126.0	-589.2
S2	-3.034	3.564	-2.489	1.4	4.4	-4.1
C3	-1.583	2.809	-1.929	0.6	0.6	-0.4
N4	-1.588	1.629	-1.441	1.9	0.8	1.1
O5	-0.253	1.302	-1.075	-1.7	-2.4	0.3
C6	-0.156	0.057	-0.512	0.3	2.7	-0.8
O7	-1.077	-0.680	-0.323	-1.2	-0.8	-0.4
C8	1.290	-0.215	-0.186	2.0	1.7	-1.4
C9	1.459	-1.464	0.643	1.8	0.3	1.7
C10	2.870	-1.805	1.173	-1.4	0.4	-1.2
C11	2.204	-2.304	2.475	1.3	2.2	1.8
C12	0.964	-1.460	2.106	1.2	-1.1	0.1
H13	-3.980	1.368	-2.713	-1.0	2.2	-10.6
H14	-5.191	2.649	-2.435	0.7	0.0	-8.9
H15	-4.215	2.050	-1.208	6.3	-132.0	612.4
H16	-0.677	3.402	-2.020	-1.5	-1.0	0.3
H17	1.695	0.656	0.334	-0.2	-1.3	-0.4
H18	1.834	-0.289	-1.132	-1.0	-0.2	1.1
H19	1.035	-2.321	0.119	-0.4	-0.5	-0.5
H20	3.445	-0.895	1.351	-0.3	-0.1	0.5
H21	3.477	-2.503	0.600	0.1	-0.1	0.1
H22	1.986	-3.369	2.421	-0.6	-1.0	0.1
H23	2.705	-2.091	3.416	-0.6	-0.5	-1.6
H24	1.032	-0.457	2.531	0.2	0.0	-0.3
H25	-0.023	-1.866	2.305	-1.0	-0.2	0.2

CC(C)(C)C/C=C\CP(=O)(O)O

atom	x (Å)	y (Å)	z (Å)	Fx (kJ/mol/Å)	Fy (kJ/mol/Å)	Fz (kJ/mol/Å)
C1	2.874	-0.005	0.753	-1.0	-2.7	2.6
C2	1.593	0.803	0.578	-0.1	3.4	-2.5
C3	1.952	2.247	0.231	0.3	2.1	2.6
C4	0.796	0.775	1.879	-1.2	0.1	1.5
C5	0.774	0.159	-0.560	1.6	10.9	-2.8
C6	-0.464	0.909	-0.943	30.9	200.3	-122.6
C7	-1.724	0.556	-0.670	1.1	13.6	-7.4
C8	-2.140	-0.673	0.091	2.4	0.4	-0.2
P9	-2.296	-2.089	-0.991	0.9	-4.3	-3.2
O10	-1.065	-2.619	-1.576	-0.8	1.2	1.3
O11	-3.372	-1.654	-2.083	0.1	0.3	-0.4
O12	-3.104	-3.096	-0.067	0.3	0.3	1.2
H13	3.477	0.018	-0.156	0.8	0.5	-1.2
H14	3.476	0.396	1.570	-0.2	-0.1	-0.4
H15	2.647	-1.048	0.979	0.7	0.9	-0.3
H16	1.063	2.874	0.161	1.1	-1.2	-0.1
H17	2.597	2.671	1.002	0.0	-1.1	-0.4
H18	2.484	2.299	-0.720	-0.2	0.0	-1.3
H19	0.588	-0.253	2.182	0.1	-0.8	0.4
H20	-0.153	1.300	1.772	0.1	0.5	-0.3
H21	1.359	1.252	2.683	0.0	-0.6	-0.9
H22	1.416	0.092	-1.442	1.3	-1.0	-1.1
H23	0.528	-0.869	-0.288	-2.5	-0.5	-0.6
H24	-0.308	1.919	-1.556	-35.1	-221.6	134.0
H25	-2.531	1.181	-1.033	0.3	-1.1	0.5
H26	-1.418	-0.944	0.860	0.4	-1.0	0.8
H27	-3.103	-0.519	0.577	-0.8	0.7	0.5
H28	-2.956	-1.585	-2.947	-0.3	0.2	0.4
H29	-2.977	-4.008	-0.342	0.0	0.5	-0.3

CO/C=C/C=C/c1ccc(C#N)cc1

atom	x (Å)	y (Å)	z (Å)	Fx (kJ/mol/Å)	Fy (kJ/mol/Å)	Fz (kJ/mol/Å)
C1	-4.878	-0.244	-1.878	3.1	0.0	-1.5
O2	-4.514	1.000	-1.305	-0.1	-0.6	-0.2
C3	-3.261	1.085	-0.824	6.9	6.8	5.4
C4	-2.308	0.135	-0.832	52.6	324.0	140.5
C5	-1.008	0.392	-0.259	2.6	9.9	4.6
C6	-0.008	-0.509	-0.231	-1.0	1.3	0.8
C7	1.318	-0.307	0.348	-1.2	-0.6	-1.5
C8	1.740	0.916	0.888	-1.6	-0.2	-0.1
C9	3.001	1.056	1.437	-0.7	4.0	0.3
C10	3.881	-0.030	1.457	3.0	-2.1	0.6
C11	5.187	0.113	2.029	0.6	-0.5	-0.5
N12	6.244	0.226	2.490	-1.1	0.4	-0.3
C13	3.483	-1.252	0.917	-2.6	1.5	-0.3
C14	2.216	-1.381	0.369	0.7	1.1	1.2
H15	-5.908	-0.140	-2.199	0.1	-0.4	-0.3
H16	-4.798	-1.044	-1.140	0.3	-0.8	1.0
H17	-4.243	-0.476	-2.735	-0.4	0.8	1.2
H18	-3.078	2.061	-0.396	-1.7	1.0	-0.3
H19	-2.475	-0.762	-1.229	-63.4	-338.7	-149.7
H20	-0.860	1.376	0.175	1.1	-1.0	-0.4
H21	-0.187	-1.488	-0.662	0.9	-1.7	-0.3
H22	1.078	1.770	0.879	0.9	-0.3	0.4
H23	3.315	2.004	1.851	0.1	-1.6	-0.2
H24	4.164	-2.091	0.930	1.4	-1.3	-0.1
H25	1.910	-2.331	-0.047	-0.2	-0.8	-0.3

CC(=O)O/C=N\CCC#N

atom	x (Å)	y (Å)	z (Å)	Fx (kJ/mol/Å)	Fy (kJ/mol/Å)	Fz (kJ/mol/Å)
C1	0.070	1.905	2.114	-137.4	-152.8	-290.4
C2	1.152	1.236	1.334	-3.0	-3.8	-5.2
O3	2.292	1.083	1.661	-3.5	1.5	0.7
O4	0.641	0.770	0.141	0.8	-0.4	-1.4
C5	1.437	-0.069	-0.602	4.0	3.0	4.1
N6	1.002	-0.718	-1.589	-3.3	-3.4	-4.3
C7	-0.405	-0.598	-1.937	0.2	-1.5	2.2
C8	-1.197	-1.743	-1.299	0.4	2.1	-3.3
C9	-1.271	-1.615	0.156	-0.2	0.4	-0.3
N10	-1.322	-1.477	1.303	-0.1	-0.2	1.2
H11	0.459	2.331	2.926	145.1	160.6	305.2
H12	-0.661	1.147	2.395	-1.2	-1.7	-5.5
H13	-0.435	2.642	1.494	-1.3	-3.5	-3.6
H14	2.464	-0.135	-0.272	-1.1	0.3	0.1
H15	-0.838	0.358	-1.642	0.0	0.7	0.2
H16	-0.486	-0.699	-3.017	-0.1	-0.4	-0.8
H17	-0.723	-2.694	-1.540	0.3	-0.7	-0.2
H18	-2.212	-1.758	-1.696	0.5	-0.5	1.1